Computed acidities (isolated molecules, 298.15 K, ±0.5 kcal/mol)

**BrC1CCNC1**

ion formed	atom	deprotonation enthalpy (kcal/mol)
BrC1CC[N-]C1	N	382.9

**C#CC1CCN(C#C)C1**

ion formed	atom	deprotonation enthalpy (kcal/mol)
[C-]#CC1CCN(C#C)C1	C	373.3
[C-]#CN1CCC(C#C)C1	C	379.3

**C#CC1CCN(C(=O)O)C1**

ion formed	atom	deprotonation enthalpy (kcal/mol)
C#CC1CCN(C(=O)[O-])C1	O	343.8
[C-]#CC1CCN(C(=O)O)C1	C	371.8

**C#CC1CCN(C(C)(C)C)C1**

ion formed	atom	deprotonation enthalpy (kcal/mol)
[C-]#CC1CCN(C(C)(C)C)C1	C	379.0

**C#CC1CCN(C(C)=O)C1**

ion formed	atom	deprotonation enthalpy (kcal/mol)
[C-]#CC1CCN(C(C)=O)C1	C	370.9
C#CC1CCN(C([CH2-])=O)C1	C	374.4

**C#CC1CCN(C(C)C)C1**

ion formed	atom	deprotonation enthalpy (kcal/mol)
[C-]#CC1CCN(C(C)C)C1	C	378.7